Computed positions (Å), a relaxed molecule. Atoms in no particular order

{"atoms": ["F", "H", "N", "C", "C", "H", "C", "C", "F", "H", "F", "H", "C"],
 "positions": [[-0.837, -1.885, -1.012], [1.107, 1.693, -1.104], [-0.494, 2.67, 1.943], [-0.088, 0.676, 0.331], [-0.316, 1.767, 1.241], [0.385, 0.197, -1.714], [-0.169, -0.565, 0.824], [0.219, 1.064, -1.084], [-0.107, -2.888, 0.749], [-0.606, 1.647, -1.491], [1.262, -1.844, -0.545], [-0.396, -0.74, 1.866], [0.039, -1.797, -0.004]]}

Bonds of each atom but hydrogen, with their lengths:
F1: C13 1.338
N3: C5 1.158
C4: C5 1.439, C7 1.338, C8 1.499
C5: N3 1.158, C4 1.439
C7: C4 1.338, H12 1.081, C13 1.499
C8: H2 1.088, C4 1.499, H6 1.085, H10 1.089
F9: C13 1.334
F11: C13 1.338
C13: F1 1.338, C7 1.499, F9 1.334, F11 1.338

Double bond: C4=C7
Triple bond: N3#C5

SMILES: C/C(C#N)=C\C(F)(F)F

Atoms in the order of the SMILES: C8, C4, C5, N3, C7, C13, F1, F9, F11